Bond dissociation enthalpies, computed (gas phase, 298.15 K, some bonds left out, from a machine-learned potential, ±2 kJ/mol)

**CC(C[N+](=O)[O-])OO**

bond	radicals formed	bond dissociation enthalpy (kJ/mol)
O-O	CC([O])C[N+](=O)[O-] + hydroxyl radical, [OH]	196
C-N	[CH2]C(C)OO + O=[N+][O-]	263
C-O	C[CH]C[N+](=O)[O-] + [O]O	298
O-H	CC(C[N+](=O)[O-])O[O] + hydrogen atom, [H]	370
C-H	CC([CH][N+](=O)[O-])OO + hydrogen atom, [H]	426
C-H	[CH2]C(C[N+](=O)[O-])OO + hydrogen atom, [H]	433

**C=Cc1c[nH]c(N)n1**

bond	radicals formed	bond dissociation enthalpy (kJ/mol)
N-H	C=CC1=C[N]C(N)=N1 + hydrogen atom, [H]	325
N-H	C=Cc1c[nH]c([NH])n1 + hydrogen atom, [H]	351
C-H	C=[C]c1c[nH]c(N)n1 + hydrogen atom, [H]	445
C-N	C=Cc1c[nH][c]n1 + amino radical, [NH2]	461
C-H	[CH]=Cc1c[nH]c(N)n1 + hydrogen atom, [H]	471
C-H	C=Cc1[c][nH]c(N)n1 + hydrogen atom, [H]	489
C-C	vinyl radical, [CH]=C + Nc1n[c]c[nH]1	517

**CS(=O)CC(C=O)N=O**

bond	radicals formed	bond dissociation enthalpy (kJ/mol)
C-N	CS(=O)C[CH]C=O + [N]=O	112
C-C	CS(=O)C[CH]N=O + formyl radical, [CH]=O	211
C-S	methyl radical, [CH3] + O=CC(C[S]=O)N=O	233
C-C	[CH2]S(C)=O + O=C[CH]N=O	234
C-H	CS(=O)C[C](C=O)N=O + hydrogen atom, [H]	267
C-H	CS(=O)CC([C]=O)N=O + hydrogen atom, [H]	383
C-H	[CH2]S(=O)CC(C=O)N=O + hydrogen atom, [H]	426

**C#CCC(=O)N(C)CN**

bond	radicals formed	bond dissociation enthalpy (kJ/mol)
C-C	C#C[CH2] + CN([C]=O)CN	309
C-N	C#CCC(=O)N([CH2])C + amino radical, [NH2]	347
C-N	C#CCC(=O)[N]C + [CH2]N	362
C-H	C#C[CH]C(=O)N(C)CN + hydrogen atom, [H]	370
C-N	C#CCC(=O)[N]CN + methyl radical, [CH3]	377
C-N	C#CC[C]=O + C[N]CN	386
C-H	C#CCC(=O)N([CH2])CN + hydrogen atom, [H]	387
C-H	C#CCC(=O)N(C)[CH]N + hydrogen atom, [H]	390
N-H	C#CCC(=O)N(C)C[NH] + hydrogen atom, [H]	427
C-C	[C]#C + [CH2]C(=O)N(C)CN	507
C-H	[C]#CCC(=O)N(C)CN + hydrogen atom, [H]	559